Computed conformers (isolated molecules, atoms numbered as in the SMILES, hydrogens last, ±0.4 kJ/mol):

**NN[C@]12CCCN[C@H]1CCCCO2**

conformer: shape, ΔE (kJ/mol)
1: H14-N1-N2-C3 -81°; N1-N2-C3-C4 -51°; N2 on C3 equatorial; O13 on C3 axial; C9 on C8 equatorial, 0.0
2: H14-N1-N2-C3 -27°; N1-N2-C3-C4 -65°, 0.8
3: H14-N1-N2-C3 -80°; N1-N2-C3-C4 -49°, 7.3
4: H14-N1-N2-C3 -24°; N1-N2-C3-C4 -66°, 7.7
5: H14-N1-N2-C3 -23°; N1-N2-C3-C4 -73°; hydrogen bond N1-H···O13 2.28 Å, 8.0

**NN[C@]12CCN(CCO)[C@]1(S(N)(=O)=O)c1nonc1CO2**

1: H22-N1-N2-C3 -84°; N1-N2-C3-C4 -63°; C5-N6-C7-C8 85°; N6-C7-C8-O9 67°; C7-C8-O9-H33 77°; hydrogen bond N12-H···O9 2.06 Å, 0.0
2: H22-N1-N2-C3 33°; N1-N2-C3-C4 -64°; C5-N6-C7-C8 -70°; N6-C7-C8-O9 -60°; C7-C8-O9-H33 35°, 4.1
3: H22-N1-N2-C3 35°; N1-N2-C3-C4 -63°; C5-N6-C7-C8 -167°; N6-C7-C8-O9 58°; C7-C8-O9-H33 -100°; hydrogen bond O9-H···N16 2.20 Å, 5.0
4: H22-N1-N2-C3 35°; N1-N2-C3-C4 -63°; C5-N6-C7-C8 -72°; N6-C7-C8-O9 178°; C7-C8-O9-H33 177°, 7.3
5: H22-N1-N2-C3 97°; N1-N2-C3-C4 -59°; C5-N6-C7-C8 -79°; N6-C7-C8-O9 67°; C7-C8-O9-H33 175°, 9.2

**NN[C@]12CCc3c[nH]nc3[C@H]1CS[C@@H](S(N)(=O)=O)C2**

1: H20-N1-N2-C3 -151°; N1-N2-C3-C4 -55°; S13-C14-S15-N16 -61°; C14-S15-N16-H33 -68°; N2 on C3 equatorial; C4 on C3 axial; C10 on C11 equatorial; S15 on C14 axial, 0.0
2: H20-N1-N2-C3 150°; N1-N2-C3-C4 -63°; S13-C14-S15-N16 68°; C14-S15-N16-H33 -101°, 3.6
3: H20-N1-N2-C3 -146°; N1-N2-C3-C4 -49°; S13-C14-S15-N16 -44°; C14-S15-N16-H33 -66°, 4.1
4: H20-N1-N2-C3 84°; N1-N2-C3-C4 -73°; S13-C14-S15-N16 65°; C14-S15-N16-H33 -104°; N2 on C3 axial; C4 on C3 equatorial; C10 on C11 axial; S15 on C14 equatorial, 7.6
5: H20-N1-N2-C3 88°; N1-N2-C3-C4 -57°; S13-C14-S15-N16 -51°; C14-S15-N16-H33 -71°, 9.8

**NN[C@]12CNCCCO[C@H]1CCS2**

1: H14-N1-N2-C3 -38°; N1-N2-C3-C4 -71°, 0.0
2: H14-N1-N2-C3 -84°; N1-N2-C3-C4 -61°, 10.1
3: H14-N1-N2-C3 161°; N1-N2-C3-C4 66°, 10.5
4: H14-N1-N2-C3 65°; N1-N2-C3-C4 175°, 18.4
5: H14-N1-N2-C3 -6°; N1-N2-C3-C4 56°; hydrogen bond N1-H···N5 2.10 Å, 18.6

**NN[C@]12CNCCCO[C@@H]1CCS2**

1: H14-N1-N2-C3 82°; N1-N2-C3-C4 -75°, 0.0
2: H14-N1-N2-C3 79°; N1-N2-C3-C4 -60°, 6.1
3: H14-N1-N2-C3 -37°; N1-N2-C3-C4 -78°, 10.8
4: H14-N1-N2-C3 -175°; N1-N2-C3-C4 -180°, 14.2
5: H14-N1-N2-C3 -95°; N1-N2-C3-C4 73°; hydrogen bond N1-H···O9 2.04 Å, 22.2

**NN[C@]12COCC[C@H]1[C@@H](C(F)F)CCCO2**

1: H17-N1-N2-C3 -147°; N1-N2-C3-C4 76°; C8-C9-C10-F11 -59°; N2 on C3 equatorial; O16 on C3 axial; C9 on C8 equatorial, 0.0
2: H17-N1-N2-C3 -83°; N1-N2-C3-C4 -59°; C8-C9-C10-F11 -168°, 4.0
3: H17-N1-N2-C3 36°; N1-N2-C3-C4 -64°; C8-C9-C10-F11 66°; N2 on C3 equatorial; O16 on C3 axial; C9 on C8 equatorial, 4.3
4: H17-N1-N2-C3 -22°; N1-N2-C3-C4 -72°; C8-C9-C10-F11 -51°, 7.5
5: H17-N1-N2-C3 -72°; N1-N2-C3-C4 -42°; C8-C9-C10-F11 -58°; N2 on C3 axial; O16 on C3 equatorial; C9 on C8 axial, 7.6